Calculated enthalpies of isomers (isolated molecules, 298.15 K):

C10H13NO2S (±0.6 kcal/mol):

| isomer | relative enthalpy (kcal/mol) |
| --- | --- |
| C/N=C(/C[S@](C)=O)Oc1ccccc1 | 49.4 |
| CSC[C@H](C(=O)O)c1ccc(N)cc1 | 0.4 |
| CS[C@H](Cc1ccc(N)cc1)C(=O)O | 0.0 |
| C[S@](=O)[C@@H](CC=O)Cc1ccncc1 | 41.9 |
| C=CS(=O)(=O)CCc1ccc(N)cc1 | 35.0 |
| C[S@](=O)[C@@H](C=O)Cc1ccc(N)cc1 | 37.3 |
| C/N=C(\COc1ccccc1)[S@](C)=O | 60.4 |
| CS(=O)(=O)C/N=C/Cc1ccccc1 | 34.9 |

C9H15NO2 (±0.2 kcal/mol):

| isomer | relative enthalpy (kcal/mol) |
| --- | --- |
| C=CC/C=C\N(C)CC(=O)OC | 2.7 |
| C=CC/C=C/N(C)CC(=O)OC | 0.0 |

C11H18FNO2S (±0.3 kcal/mol):

| isomer | relative enthalpy (kcal/mol) |
| --- | --- |
| O/N=C/[C@H]1CCOC[C@]2(F)CCCC[C@H]2S1 | 3.2 |
| O/N=C\[C@H]1CCOC[C@]2(F)CCCC[C@H]2S1 | 2.0 |
| O/N=C/[C@H]1CCOC[C@@]2(F)CCCC[C@@H]2S1 | 0.0 |
| O/N=C/[C@H]1CCOC[C@@]2(F)CCCC[C@H]2S1 | 1.4 |